Relaxed molecules: calculated positions (Å); atoms in no particular order

atom x y z
H1 0.705 -2.115 0.637
C2 1.280 -0.075 -2.877
H3 -2.042 -1.316 -1.555
H4 2.213 0.283 -3.294
C5 -1.242 0.646 1.344
C6 0.021 -0.969 -1.039
C7 -0.059 -0.343 1.460
O8 -0.149 -0.952 2.705
C9 -0.924 -0.514 -3.202
H10 -1.769 -0.509 -3.879
C11 -1.076 -0.968 -1.896
N12 0.229 -0.063 -3.701
C13 1.231 -0.514 -1.559
H14 2.118 -0.494 -0.944
H15 0.669 2.024 2.407
H16 -1.047 -1.970 0.519
O17 -2.176 0.572 2.128
H18 -1.918 2.179 0.201
H19 -0.991 -0.650 3.083
C20 1.449 1.262 2.335
H21 2.387 1.734 2.061
O22 1.162 0.328 1.301
N23 -1.151 1.552 0.358
H24 -0.365 1.549 -0.266
H25 1.552 0.757 3.292
C26 -0.108 -1.434 0.383

Bonds of each atom but hydrogen, with their lengths:
C2: H4 1.083, N12 1.336, C13 1.390
C5: C7 1.546, O17 1.222, N23 1.342
C6: C11 1.392, C13 1.393, C26 1.502
C7: C5 1.546, O8 1.389, O22 1.402, C26 1.534
O8: C7 1.389, H19 0.971
C9: H10 1.083, C11 1.391, N12 1.335
C11: H3 1.082, C6 1.392, C9 1.391
N12: C2 1.336, C9 1.335
C13: C2 1.390, C6 1.393, H14 1.080
O17: C5 1.222
C20: H15 1.093, H21 1.085, O22 1.423, H25 1.087
O22: C7 1.402, C20 1.423
N23: C5 1.342, H18 1.003, H24 1.004
C26: H1 1.091, C6 1.502, C7 1.534, H16 1.090

Double bond: C5=O17
Aromatic bonds: C2:N12, C2:C13, C6:C11, C6:C13, C9:C11, C9:N12

SMILES: CO[C@](O)(Cc1ccncc1)C(N)=O

Atoms in the order of the SMILES: C20, O22, C7, O8, C26, C6, C11, C9, N12, C2, C13, C5, N23, O17

atom x y z
H1 0.634 -1.984 0.538
H2 -1.166 0.182 -1.207
H3 -2.080 -0.589 1.837
C4 0.445 0.700 0.189
C5 2.854 0.552 -0.250
H6 1.784 -1.163 1.603
H7 -1.700 1.867 1.295
H8 3.680 -0.076 -0.585
C9 1.581 -1.442 0.567
C10 -3.946 -0.433 0.912
O11 0.053 1.811 -0.627
H12 0.417 -1.293 -1.856
H13 2.823 1.443 -0.877
H14 2.146 -1.168 -2.161
H15 -4.594 0.111 0.236
C16 -2.704 -0.019 1.157
H17 0.568 0.971 1.237
H18 3.060 0.865 0.775
H19 2.370 -2.120 0.241
H20 -4.349 -1.316 1.384
H21 1.110 0.240 -2.411
C22 1.278 -0.630 -1.778
H23 -2.812 1.727 -0.066
C24 -2.073 1.186 0.528
C25 -0.913 0.790 -0.345
C26 1.533 -0.210 -0.334

Bonds of each atom but hydrogen, with their lengths:
C4: O11 1.433, H17 1.089, C25 1.462, C26 1.512
C5: H8 1.090, H13 1.090, H18 1.091, C26 1.527
C9: H1 1.092, H6 1.092, H19 1.090, C26 1.527
C10: H15 1.083, C16 1.332, H20 1.079
O11: C4 1.433, C25 1.434
C16: H3 1.085, C10 1.332, C24 1.499
C22: H12 1.089, H14 1.091, H21 1.089, C26 1.525
C24: H7 1.091, C16 1.499, H23 1.092, C25 1.505
C25: H2 1.085, C4 1.462, O11 1.434, C24 1.505
C26: C4 1.512, C5 1.527, C9 1.527, C22 1.525

Double bond: C10=C16

SMILES: C=CC[C@H]1O[C@@H]1C(C)(C)C

Atoms in the order of the SMILES: C10, C16, C24, C25, O11, C4, C26, C9, C22, C5

atom x y z
H1 0.269 0.942 -2.803
H2 0.737 0.475 2.987
H3 -2.305 0.116 -2.070
C4 0.100 1.859 1.462
C5 0.457 0.618 1.953
H6 -1.013 2.065 -2.355
H7 -0.545 2.986 -0.257
H8 0.088 -1.187 -0.911
H9 1.170 -3.632 1.457
O10 0.820 -1.670 1.673
C11 -0.615 1.062 -2.179
C12 0.837 -2.808 0.835
H13 1.533 -2.676 0.004
C14 0.458 -0.491 1.101
C15 0.105 -0.346 -0.235
C16 -0.251 0.916 -0.725
O17 -1.525 0.068 -2.627
H18 -0.158 -3.025 0.442
C19 -0.260 2.013 0.122
H20 0.095 2.713 2.125

Bonds of each atom but hydrogen, with their lengths:
C4: C5 1.382, C19 1.396, H20 1.081
C5: H2 1.081, C4 1.382, C14 1.398
O10: C12 1.413, C14 1.360
C11: H1 1.089, H6 1.093, C16 1.506, O17 1.420
C12: H9 1.085, O10 1.413, H13 1.092, H18 1.092
C14: C5 1.398, O10 1.360, C15 1.389
C15: H8 1.079, C14 1.389, C16 1.400
C16: C11 1.506, C15 1.400, C19 1.386
O17: H3 0.960, C11 1.420
C19: C4 1.396, H7 1.082, C16 1.386

Aromatic bonds: C4:C5, C4:C19, C5:C14, C14:C15, C15:C16, C16:C19

SMILES: COc1cccc(CO)c1

Atoms in the order of the SMILES: C12, O10, C14, C5, C4, C19, C16, C11, O17, C15

atom x y z
C1 0.039 -1.013 -3.079
C2 -0.181 0.286 -1.044
C3 2.322 1.926 2.182
C4 -0.970 -0.375 -2.131
H5 -0.505 -0.619 2.817
H6 1.892 1.678 0.112
C7 1.619 1.386 1.116
C8 0.981 0.628 3.716
C9 -0.193 -0.121 0.229
C10 -2.738 -1.842 -2.550
C11 1.994 1.543 3.478
C12 0.287 0.096 2.637
H13 -1.538 0.373 -2.696
H14 -0.847 -0.942 0.493
C15 0.584 0.468 1.325
H16 0.436 1.112 -1.374
O17 0.502 -0.458 -4.043
O18 -1.815 -1.358 -1.591
H19 3.122 2.633 2.017
H20 0.744 0.337 4.729
H21 -3.374 -1.034 -2.917
Cl22 2.872 2.216 4.810
H23 -3.349 -2.589 -2.054
H24 -2.230 -2.303 -3.402
H25 0.345 -2.033 -2.781

Bonds of each atom but hydrogen, with their lengths:
C1: C4 1.524, O17 1.205, H25 1.106
C2: C4 1.497, C9 1.337, H16 1.083
C3: C7 1.386, C11 1.391, H19 1.080
C4: C1 1.524, C2 1.497, H13 1.096, O18 1.404
C7: C3 1.386, H6 1.081, C15 1.399
C8: C11 1.386, C12 1.389, H20 1.080
C9: C2 1.337, H14 1.082, C15 1.467
C10: O18 1.416, H21 1.092, H23 1.085, H24 1.094
C11: C3 1.391, C8 1.386, Cl22 1.731
C12: H5 1.082, C8 1.389, C15 1.396
C15: C7 1.399, C9 1.467, C12 1.396
O17: C1 1.205
O18: C4 1.404, C10 1.416
Cl22: C11 1.731

Double bonds: C1=O17, C2=C9
Aromatic bonds: C3:C7, C3:C11, C7:C15, C8:C11, C8:C12, C12:C15

C4 [C@H]: H13, C1, C2 anticlockwise seen from O18
C2=C9 E: C4 and C15 on opposite sides

SMILES: CO[C@H](C=O)/C=C/c1ccc(Cl)cc1

Atoms in the order of the SMILES: C10, O18, C4, C1, O17, C2, C9, C15, C7, C3, C11, Cl22, C8, C12